## Tautomeric equilibria (calculated, isolated molecules, 298.15 K, ±2 kJ/mol)

tautomer A: tautomer B | ΔH (A to B) (kJ/mol) | ΔG (A to B) (kJ/mol)
- CC(=O)OC(N)C(=O)OCCN: C=C(O)OC(N)=C(O)OCCN | 225 | 226
- CC(=O)OC(N)C(=O)OCCN: C=C(O)OC(=N)C(O)OCCN | 166 | 172
- CC(=O)OC(N)C(=O)OCCN: CC(=O)OC(=N)C(O)OCCN | 81 | 79
- CC(=O)OC(N)C(=O)OCCN: C=C(O)OC(N)C(=O)OCCN | 118 | 118